Reaction energies (calculated, isolated molecules, 298.15 K, from a machine-learned potential, ±3 kJ/mol)

reaction	type	ΔH (kJ/mol)	Gibbs energy of reaction (kJ/mol)
C=CNC(C=C)C1CC1 + C=CC=C = C=CNC(C1CC=CCC1)C1CC1	Diels-Alder reaction with 1,3-butadiene	-165	-100
C=CNC(C=C)C1CC1 + Br = C=CC(NC(C)Br)C1CC1	addition of hydrogen bromide to the C=C bond	-85	-38
C=CNC(C=C)C1CC1 + BrBr = C=CNC(C(Br)CBr)C1CC1	addition of bromine to the C=C bond	-132	-80
C=CNC(C=C)C1CC1 + Cl = C=CNC(CCCl)C1CC1	addition of hydrogen chloride to the C=C bond	-69	-20